Proton affinities (computed, gas phase, 298.15 K, ±0.02 eV)

COC(=O)c1ccc(CN)[nH]1:

ion formed                  atom  proton affinity (eV)
COC(=O)c1ccc(C[NH3+])[nH]1  N     9.361
COC(=[OH+])c1ccc(CN)[nH]1   O     9.246

C[Si](C)(C)CC(=O)CC(N)=O:

ion formed                    atom  proton affinity (eV)
C[Si](C)(C)CC(=O)CC(N)=[OH+]  O     9.541
C[Si](C)(C)CC(=[OH+])CC(N)=O  O     9.539